Calculated isomers (isolated molecules, 298.15 K)

C9H14O2 (±2 kJ/mol):

isomer                      relative enthalpy (kJ/mol)
C=C(C)[C@@H](O)C(=O)CC1CC1  0
C=CC[C@@](O)(CC#CC)OC       92
C=C(C)C[C@@](O)(C#CC)OC     93

C11H11N7S (±3 kJ/mol):

isomer                               relative enthalpy (kJ/mol)
CNc1cnc(SCc2cncnc2NC#N)cn1           0
Cc1cccnc1SCc1nc(C#N)nc(NN)n1         15
CC(C)c1nncc(Cc2nncc3nsnc23)n1        151
Cc1cccc2[nH]cc(/N=N/c3nnc(NN)s3)c12  182

C14H20 (±1 kJ/mol):

isomer                     relative enthalpy (kJ/mol)
CC/C=C/c1cccc(C(C)(C)C)c1  0
CC/C=C\c1cccc(C(C)(C)C)c1  6

C5H8F2O2Si (±0.8 kJ/mol):

isomer                          relative enthalpy (kJ/mol)
O=C(/C=C/[C@@H](O)[SiH3])C(F)F  0
O=C(/C=C\[C@@H](O)[SiH3])C(F)F  6

C7H12N2O5S (±1 kJ/mol):

isomer                                        relative enthalpy (kJ/mol)
COCS[C@@H]1OO[C@@]2([N+](=O)[O-])CCN[C@@H]12  0
COCS[C@@H]1OO[C@]2([N+](=O)[O-])CCN[C@H]12    14
COCS[C@@H]1OO[C@]2([N+](=O)[O-])CCN[C@@H]12   82
COCS[C@@H]1OO[C@@]2([N+](=O)[O-])CCN[C@H]12   82

C16H28N4O (±1.3 kJ/mol):

isomer                                                   relative enthalpy (kJ/mol)
CCC[C@@H]1C[C@@H]([C@H](O)c2cccnc2)CN[C@@H](NN)[C@H]1C   0
CCC[C@@H]1C[C@H]([C@@H](O)c2cccnc2)CN[C@@H](NN)[C@@H]1C  1
CCC[C@@H]1C[C@@H]([C@@H](O)c2cccnc2)CN[C@@H](NN)[C@H]1C  1
CCC[C@@H]1C[C@@H]([C@H](O)c2cccnc2)CN[C@H](NN)[C@H]1C    2

C18H21NO (±4 kJ/mol):

isomer                                relative enthalpy (kJ/mol)
Cc1ccc2c(C(=O)C[C@@H]3CCCCN3)cccc2c1  0
c1ccc(CCCc2ccc3c(c2)CCOCN3)cc1        49
C[C@@H](c1cccnc1)c1ccccc1OCC1CCC1     140

C10H18O2 (±2 kJ/mol):

isomer                       relative enthalpy (kJ/mol)
C=CC[C@@H](OC(C)=O)C(C)(C)C  0
CC(C)(C)C(=O)C(=O)C(C)(C)C   1
C=C[C@@H](CC)OC/C=C\CCO      174